Calculated conformers of CP(C)C(=O)C[S@](C)=O (isolated molecules, atoms numbered as in the SMILES, hydrogens last, from a machine-learned potential, ±0.1 kcal/mol):

conformer	shape	energy above the lowest (kcal/mol)
1	C1-P2-C4-O5 142°; P2-C4-C6-S7 109°; C4-C6-S7-C8 69°	0.00
2	C1-P2-C4-O5 -24°; P2-C4-C6-S7 -105°; C4-C6-S7-C8 -80°	1.02
3	C1-P2-C4-O5 -27°; P2-C4-C6-S7 -121°; C4-C6-S7-C8 179°	1.16
4	C1-P2-C4-O5 122°; P2-C4-C6-S7 -95°; C4-C6-S7-C8 -78°	1.64